Electron affinities of radicals, calculated (isolated molecules, 298.15 K, ±0.5 kcal/mol)

radical: anion, electron affinity (kcal/mol)
[O]CCC(=O)C=CO: O=C(C=CO)CC[O-], 55.4
O=C([CH]CO)C=CO: O=C(C=CO)[CH-]CO, 58.2
[O]C=CC(=O)CCO: O=C(C=C[O-])CCO, 74.5